Computed bond lengths and angles (isolated molecules, atoms numbered as in the SMILES, hydrogens last):

**CC#C[C@@H]1CC[C@@H]([Si](C)(C)C)C1=O**

| bond | length (Å) |
| --- | --- |
| C1-C2 | 1.459 |
| C2#C3 | 1.206 |
| C3-C4 | 1.452 |
| C4-C5 | 1.531 |
| C5-C6 | 1.533 |
| C6-C7 | 1.539 |
| C7-Si8 | 1.893 |
| Si8-C9 | 1.860 |
| Si8-C10 | 1.868 |
| Si8-C11 | 1.868 |
| C7-C12 | 1.515 |
| C12=O13 | 1.206 |
| C12-C4 | 1.539 |

| angle | value (degrees) |
| --- | --- |
| C1-C2-C3 | 179.3 |
| C2-C3-C4 | 178.8 |
| C3-C4-C5 | 116.4 |
| C3-C4-C12 | 114.2 |
| C5-C4-C12 | 102.6 |
| C4-C5-C6 | 103.2 |
| C5-C6-C7 | 104.9 |
| C6-C7-Si8 | 115.3 |
| C6-C7-C12 | 105.1 |
| Si8-C7-C12 | 111.3 |
| C7-Si8-C9 | 109.6 |
| C7-Si8-C10 | 107.9 |
| C7-Si8-C11 | 107.7 |
| C9-Si8-C10 | 110.6 |

**CC#C[C@@H]1CC[C@H]([Si](C)(C)C)C1=O**

| bond | length (Å) |
| --- | --- |
| C1-C2 | 1.459 |
| C2#C3 | 1.207 |
| C3-C4 | 1.462 |
| C4-C5 | 1.533 |
| C5-C6 | 1.534 |
| C6-C7 | 1.538 |
| C7-Si8 | 1.894 |
| Si8-C9 | 1.861 |
| Si8-C10 | 1.869 |
| Si8-C11 | 1.866 |
| C7-C12 | 1.514 |
| C12=O13 | 1.206 |
| C12-C4 | 1.543 |

| angle | value (degrees) |
| --- | --- |
| C1-C2-C3 | 179.2 |
| C2-C3-C4 | 176.5 |
| C3-C4-C5 | 112.0 |
| C3-C4-C12 | 108.1 |
| C5-C4-C12 | 102.3 |
| C4-C5-C6 | 103.5 |
| C5-C6-C7 | 104.7 |
| C6-C7-Si8 | 115.6 |
| C6-C7-C12 | 105.0 |
| Si8-C7-C12 | 112.8 |
| C7-Si8-C9 | 109.3 |
| C7-Si8-C10 | 107.1 |
| C7-Si8-C11 | 109.2 |
| C9-Si8-C10 | 110.7 |